Calculated positions (Å) and forces (eV/Å, ±0.009), distorted molecules. Atoms in the order of the SMILES, hydrogens last

C=C(/C=C/S)S(C)(=O)=O

Energy above the relaxed shape: 5.385 eV

17
positions, forces
C 0.872 -1.860 0.871 -0.170 0.244 0.776
C 0.555 -0.675 0.335 0.305 0.042 -3.065
C 0.644 -0.392 -1.094 0.454 -1.031 -0.738
C 0.552 0.813 -1.677 -0.015 -0.101 -0.139
S 0.652 1.136 -3.386 -0.027 0.079 -0.029
S -0.057 0.723 1.068 -6.272 -17.951 13.333
C -1.743 0.708 1.035 -1.558 0.925 -2.125
O 0.605 1.810 1.160 8.380 15.257 -1.445
O 0.036 0.034 2.795 -0.550 1.899 -5.555
H 1.240 -2.661 0.245 -0.006 0.123 -0.213
H 0.778 -2.027 1.934 -0.083 0.191 0.007
H 0.815 -1.268 -1.711 0.038 0.067 -0.178
H 0.428 1.712 -1.089 0.051 0.136 -0.208
H 0.801 -0.134 -3.784 -0.003 0.004 0.040
H -2.138 1.499 1.669 0.391 -0.008 0.022
H -2.236 -0.237 1.244 0.640 -0.063 0.016
H -1.828 0.979 -0.013 -1.573 0.188 -0.499

C=CC[C@H]1C(=O)NC(=O)[C@H]1Oc1ccccc1

Energy above the relaxed shape: 2.128 eV

30
positions, forces
C 1.366 -2.016 -1.651 1.192 3.287 -5.628
C 0.592 -1.274 -2.564 0.372 -4.418 5.868
C -0.844 -1.107 -2.291 1.031 2.651 0.414
C -1.010 0.450 -1.954 -3.205 -2.191 -0.977
C -2.598 0.695 -1.816 3.737 0.073 -1.859
O -3.470 0.344 -2.545 -0.982 -0.630 0.041
N -2.612 1.727 -0.961 -6.204 3.587 1.977
C -1.535 2.035 -0.259 4.362 3.117 2.556
O -1.257 3.023 0.489 -1.960 -2.769 -2.193
C -0.480 0.998 -0.616 0.213 -0.934 -2.835
O -0.519 -0.076 0.248 0.268 0.282 1.352
C 0.297 0.068 1.351 -1.504 -5.401 -0.120
C 0.466 -1.156 2.048 0.190 0.545 0.428
C 1.340 -1.187 3.128 -0.369 -2.223 -0.013
C 2.078 -0.096 3.493 -0.020 1.504 -0.071
C 1.862 1.116 2.808 0.501 -1.887 0.954
C 0.957 1.123 1.749 1.551 4.666 0.244
H 0.992 -2.423 -0.798 -0.867 -1.071 2.185
H 2.450 -2.067 -1.958 -1.205 -0.312 0.935
H 1.020 -0.917 -3.390 1.546 1.508 -3.154
H -1.142 -1.644 -1.426 -0.139 -0.544 0.715
H -1.447 -1.434 -3.107 -0.658 0.333 -0.684
H -0.780 1.059 -2.848 0.256 -0.138 0.590
H -3.546 2.288 -0.806 2.489 -1.470 -0.334
H 0.552 1.310 -0.821 -0.327 0.616 0.687
H -0.093 -2.035 1.777 -0.083 -0.051 -0.207
H 1.524 -2.136 3.694 -0.448 0.872 -0.710
H 2.738 -0.218 4.339 0.195 0.432 -0.091
H 2.457 1.947 3.122 -0.140 0.645 -0.232
H 0.759 2.067 1.244 0.208 -0.077 0.160